## Computed conformers (isolated molecules, atoms numbered as in the SMILES, hydrogens last, ±0.4 kJ/mol)

### c1nc2c(c3c1CC3)CNCNCC2

conformer,shape,energy above the lowest (kJ/mol)
1,differs in other angles,0.00
2,differs in other angles,10.92
3,differs in other angles,15.35
4,differs in other angles,17.61

### c1nc2c(c3c1NCSC3)CCCC2

conformer,shape,energy above the lowest (kJ/mol)
1,differs in other angles,0.00
2,differs in other angles,10.27
3,differs in other angles,14.51